Distorted molecules, computed positions (Å) and forces (eV/Å, ±0.009). Atoms in the order of the SMILES, hydrogens last

CC/C=C/c1cccc(COC)c1:

Energy above the relaxed shape: 0.54 eV

C1: at (0.36, 3.45, 2.86); force (-0.66, -1.64, 1.11)
C2: at (-0.86, 3.16, 1.98); force (0.24, 1.46, -0.60)
C3: at (-0.62, 2.02, 1.04); force (0.24, 0.78, -0.10)
C4: at (-1.35, 0.90, 1.02); force (-0.37, 0.84, 0.59)
C5: at (-1.21, -0.20, 0.13); force (1.62, -1.60, -1.60)
C6: at (-2.09, -1.30, 0.22); force (1.06, -0.03, -0.96)
C7: at (-1.96, -2.41, -0.59); force (1.04, -0.26, -0.79)
C8: at (-0.90, -2.48, -1.53); force (-0.85, -0.93, 0.02)
C9: at (-0.01, -1.44, -1.66); force (0.15, 2.10, 1.39)
C10: at (1.11, -1.40, -2.64); force (0.31, -3.15, -1.08)
O11: at (2.36, -1.08, -2.12); force (0.13, 1.58, -0.61)
C12: at (2.88, -1.99, -1.23); force (-2.46, -1.99, 0.52)
C13: at (-0.12, -0.31, -0.80); force (-2.98, -2.06, 0.38)
H14: at (0.52, 2.54, 3.51); force (0.04, 0.81, -0.41)
H15: at (0.21, 4.29, 3.53); force (-0.12, 0.19, 0.01)
H16: at (1.25, 3.59, 2.30); force (0.62, 0.17, -0.54)
H17: at (-1.76, 3.01, 2.60); force (0.20, -0.11, -0.21)
H18: at (-1.02, 4.11, 1.38); force (-0.13, -1.04, 0.48)
H19: at (0.19, 2.20, 0.31); force (-0.35, -0.28, 0.36)
H20: at (-2.16, 0.84, 1.74); force (-0.04, -0.05, 0.10)
H21: at (-2.85, -1.30, 0.95); force (-1.13, 0.19, 1.02)
H22: at (-2.62, -3.26, -0.48); force (-0.03, 0.19, 0.01)
H23: at (-0.78, -3.37, -2.18); force (-0.19, 0.61, 0.52)
H24: at (1.17, -2.45, -3.13); force (-0.07, 1.32, 0.60)
H25: at (0.92, -0.73, -3.46); force (-0.13, 0.66, -0.27)
H26: at (2.97, -2.99, -1.73); force (0.22, 0.43, 0.36)
H27: at (3.80, -1.64, -0.89); force (1.36, 0.45, 0.46)
H28: at (2.16, -2.12, -0.37); force (0.90, 0.05, -0.56)
H29: at (0.54, 0.48, -0.89); force (1.36, 1.30, -0.19)

S=CCCl:

Energy above the relaxed shape: 0.63 eV

S1: at (1.09, -1.75, 0.80); force (0.33, -3.34, 0.68)
C2: at (0.74, -0.30, 0.43); force (-1.54, 3.94, -1.71)
C3: at (-0.57, 0.25, -0.41); force (5.43, 1.60, 0.43)
Cl4: at (-1.13, 1.67, 0.44); force (-0.50, 0.37, 0.19)
H5: at (1.50, 0.49, 0.71); force (-1.27, -0.24, -0.51)
H6: at (-0.15, 0.58, -1.39); force (-0.41, -0.22, 0.85)
H7: at (-1.31, -0.42, -0.61); force (-2.04, -2.12, 0.06)